# Computed electron affinities of radicals (gas phase, 298.15 K, machine-learned potential, ±0.03 eV)

radical: anion; electron affinity (eV)
N#CCc1ncc2c(ncn2Cc2cccc(C[NH])c2)n1: N#CCc1ncc2c(ncn2Cc2cccc(C[NH-])c2)n1; 1.629
N#CN([O])c1cn[nH]c1Br: N#CN([O-])c1cn[nH]c1Br; 2.164
N#C[CH]c1ncc2c(ncn2Cc2cccc(CN)c2)n1: N#C[CH-]c1ncc2c(ncn2Cc2cccc(CN)c2)n1; 2.216
N#CN1CC(N)(C#N)C1Cc1ncc(OC(=O)[C]2CCCCC2)o1: N#CN1CC(N)(C#N)C1Cc1ncc(OC(=O)[C-]2CCCCC2)o1; 2.391
N#C[CH]c1cccnn1: N#C[CH-]c1cccnn1; 2.514
N#CN1CC([NH])(C#N)C1Cc1ncc(OC(=O)C2CCCCC2)o1: N#CN1CC([NH-])(C#N)C1Cc1ncc(OC(=O)C2CCCCC2)o1; 2.562
N#CCc1ccc([N]OC(F)(F)F)cn1: N#CCc1ccc([N-]OC(F)(F)F)cn1; 2.622
N#CN(c1ncccn1)S(=O)(=O)c1ncc(N[CH]C=O)s1: N#CN(c1ncccn1)S(=O)(=O)c1ncc(N[CH-]C=O)s1; 2.674
N#C[CH]c1ncns1: N#C[CH-]c1ncns1; 2.875
N#C[CH]n1c(CO)nnc1Oc1nnsn1: N#C[CH-]n1c(CO)nnc1Oc1nnsn1; 2.956
N#CN(c1ncccn1)S(=O)(=O)c1ncc([N]CC=O)s1: N#CN(c1ncccn1)S(=O)(=O)c1ncc([N-]CC=O)s1; 3.171
N#C[CH]c1nnns1: N#C[CH-]c1nnns1; 3.239
N#CCn1c(C[O])nnc1Oc1nnsn1: N#CCn1c(C[O-])nnc1Oc1nnsn1; 3.379
N#CN1CC(C=Cc2ccccc2)CC1(O)B([O])O: N#CN1CC(C=Cc2ccccc2)CC1(O)B([O-])O; 3.809
N#CN(O)C1=C(Br)[N]N=C1: N#CN(O)c1cn[n-]c1Br; 3.826